**Tautomeric equilibria, calculated (gas phase, 298.15 K, ±0.4 kcal/mol)**

tautomer A: tautomer B, ΔH (A to B) (kcal/mol), ΔG (A to B) (kcal/mol)
C=CC(C)CCC(=O)O: C=CC(C)CC=C(O)O, 25.7, 26.1
C=CC(C)CCC(C)=O: C=CC(C)CCC(=C)O, 12.5, 12.8
C=CC(C)CCC(C)=O: C=CC(C)CC=C(C)O, 10.6, 11.1
C=CC(C)CCC(N)=O: C=CC(C)CCC(=N)O, 12.4, 12.4
C=CC(C)CCC(N)=O: C=CC(C)CC=C(N)O, 24.1, 24.1
C=CCCC(C)C(C)=O: C=CCCC(C)C(=C)O, 12.8, 13.3
C=CCCC(C)C(C)=O: C=CCCC(C)=C(C)O, 11.7, 10.9
C=CCCC(C)C=O: C=CCCC(C)=CO, 7.5, 7.3
CC(=O)C(C)CCC#N: CC(O)=C(C)CCC#N, 11.8, 11.4
CC(=O)C(C)CCC#N: C=C(O)C(C)CCC#N, 11.3, 11.8
CC(=O)C(C)CCCO: CC(O)=C(C)CCCO, 9.0, 9.0
CC(=O)C(C)CCCO: C=C(O)C(C)CCCO, 13.2, 12.4
CC(=O)C(C)CCF: CC(O)=C(C)CCF, 10.3, 10.9
CC(=O)C(C)CCF: C=C(O)C(C)CCF, 11.5, 12.1